Calculated geometry and vibrations (gas phase, Å, at the energy minimum)

**C[C@H]1CO[C@H]2CCCC[C@H]2C1, C10H18O**

Vibrational wavenumbers, cm⁻¹: 60, 123, 168, 182, 237, 258, 307, 326, 361, 376, 400, 452, 482, 557, 639, 657, 777, 808, 858, 875, 882, 908, 935, 945, 966, 985, 1002, 1057, 1063, 1074, 1092, 1108, 1124, 1142, 1170, 1180, 1196, 1221, 1246, 1274, 1294, 1305, 1308, 1340, 1351, 1358, 1371, 1374, 1386, 1395, 1397, 1407, 1414, 1419, 1423, 1477, 1486, 1494, 1496, 1505, 1506, 1507, 1517, 2983, 2993, 3013, 3014, 3015, 3023, 3027, 3028, 3032, 3038, 3061, 3067, 3074, 3076, 3084, 3090, 3101, 3110
Zero-point energy: 705 kJ/mol
Entropy at 298.15 K (vibrations below 60 cm^-1 counted as 60): 410.2 J/(mol K)
Rotational constants (GHz): 2.347, 0.768, 0.653

29
C10H18O
C 1.0080 -0.5578 -2.0721
H 0.4291 -0.9845 -2.8917
H 0.3844 2.0022 -0.1061
H 0.3188 -0.1999 2.5291
H -2.7084 0.1348 2.6231
C -2.3542 -0.8870 2.4784
H 1.7249 -0.5983 0.7068
O -1.0930 -0.1855 -0.9903
H 0.4928 1.4743 -2.5432
H -2.5725 -1.4730 -0.3395
H -2.7023 0.2196 0.1634
H 1.9972 0.9303 -3.2720
H -0.9398 -1.9617 1.3049
C 0.8435 -0.0170 0.4158
C 1.2841 1.4047 0.0668
H -1.9194 -1.2296 3.4170
H -0.5816 1.0269 1.6608
C -0.1710 0.0157 1.5780
H 1.9183 -1.1564 -1.9700
C -1.3327 -0.9428 1.3537
H 3.0794 0.9106 -1.0228
H 1.7936 1.8418 0.9287
C 2.1534 1.4728 -1.1805
H -3.2190 -1.5151 2.2601
C 1.3950 0.8856 -2.3636
C -2.0039 -0.6079 0.0206
H 2.4383 2.5066 -1.3811
H 0.1269 -1.7916 -0.5840
C 0.2105 -0.7178 -0.7902

**C[C@H]1CO[C@H]2CCCC[C@@H]2C1, C10H18O**

Vibrational wavenumbers, cm⁻¹: 57, 120, 185, 207, 234, 241, 325, 342, 352, 374, 406, 448, 457, 528, 547, 621, 788, 837, 860, 874, 880, 912, 926, 940, 978, 992, 1014, 1058, 1066, 1078, 1102, 1117, 1137, 1161, 1172, 1175, 1203, 1230, 1242, 1277, 1282, 1298, 1312, 1333, 1343, 1347, 1359, 1374, 1384, 1384, 1389, 1402, 1413, 1417, 1425, 1487, 1492, 1494, 1496, 1505, 1506, 1508, 1524, 2945, 2973, 3004, 3014, 3021, 3021, 3026, 3027, 3030, 3035, 3064, 3068, 3078, 3080, 3082, 3092, 3102, 3110
Zero-point energy: 704 kJ/mol
Entropy at 298.15 K (vibrations below 60 cm^-1 counted as 60): 410.4 J/(mol K)
Rotational constants (GHz): 2.293, 0.750, 0.603

29
C10H18O
H 1.1648 2.7274 -2.7096
H -1.2145 0.8417 0.0924
C 1.1768 2.0503 -1.8550
H -0.3586 3.1149 -0.7927
C -1.1428 -1.9163 -0.2765
C 0.6565 2.7529 -0.6054
H 0.7206 0.2827 -3.0359
H -1.9521 -2.4281 2.2996
H 2.2197 1.7610 -1.6956
O -0.5004 -1.2460 -1.3519
H 0.2517 2.2811 1.4733
H -1.0136 -3.8164 1.7422
H 0.6683 -2.3068 0.7419
H -0.6882 1.1011 -2.3775
C -0.3156 -1.9020 0.9946
C 0.3431 0.8112 -2.1601
C 0.3193 -0.1402 -0.9799
H 0.7837 -0.3432 2.0122
H -2.1206 -1.4578 -0.0765
H 1.3430 -0.5002 -0.7941
C -0.9450 -2.7777 2.0657
H -1.3189 -2.9360 -0.6193
C 0.6404 1.7921 0.5773
H 1.2681 3.6259 -0.3736
H -0.9573 -0.2018 2.1620
C -0.1796 0.5385 0.2877
H -0.3616 -2.7476 2.9858
H 1.6676 1.4888 0.8069
C -0.1548 -0.4494 1.4621